# Calculated reaction energies (isolated molecules, 298.15 K, machine-learned potential, ±4 kJ/mol)

{"reaction": "O=[N+]([O-])C1CCC(Oc2ccccc2)CC1 + O[N+](=O)[O-] (nitric acid) → O=[N+]([O-])c1ccccc1OC1CCC([N+](=O)[O-])CC1 + O (water)", "delta_h_kj_per_mol": -110.3}
{"reaction": "COC1CCC(C(F)(F)F)C(CN)C1 + ClCl (chlorine) → COC1CC(CN)C(C(F)(F)F)CC1Cl + Cl (hydrogen chloride)", "delta_h_kj_per_mol": -123.9}
{"reaction": "CC(C)(C)c1cccc(OCC2CC2)c1 + C (methane) → CC(C)C (isobutane) + Cc1cccc(OCC2CC2)c1", "delta_h_kj_per_mol": 13.0}
{"reaction": "Cc1ccc(-c2cccc(C=CO)c2)cc1 + Cl (hydrogen chloride) → Cc1ccc(-c2cccc(C(Cl)CO)c2)cc1", "delta_h_kj_per_mol": -41.2}
{"reaction": "NC(=O)CNC(=O)NCC(=O)O + O (water) → NCC(N)=O + O=C(O)CNC(=O)O", "delta_h_kj_per_mol": 17.0}